## Reaction enthalpies from bond strengths (computed, isolated molecules, 298.15 K, bond dissociation enthalpies in kJ/mol, ±2 kJ/mol)

CN(C)C(Cl)CCOC(F)(F)F + water (O) -> CN(C)C(Cl)CCO + OC(F)(F)F: ΔH 16.4 kJ/mol
  broken: C-O in CN(C)C(Cl)CCOC(F)(F)F 416.1, O-H in water (O) 496.4
  formed: C-O in CN(C)C(Cl)CCO 396.0, O-H in OC(F)(F)F 500.1

CS(=O)(=O)N1CCC(F)CC1 + water (O) -> CS(=O)(=O)O + FC1CCNCC1: ΔH 23.6 kJ/mol
  broken: S-N in CS(=O)(=O)N1CCC(F)CC1 304.2, O-H in water (O) 496.4
  formed: S-O in CS(=O)(=O)O 378.3, N-H in FC1CCNCC1 398.7

OC(Cl)c1ccco1 + chlorine (ClCl) -> hydrogen chloride (Cl) + OC(Cl)c1ccc(Cl)o1: ΔH -108.9 kJ/mol
  broken: H-C in OC(Cl)c1ccco1 503.6, Cl-Cl in chlorine (ClCl) 242.0
  formed: H-Cl in hydrogen chloride (Cl) 431.1, C-Cl in OC(Cl)c1ccc(Cl)o1 423.4